# Conformers, calculated (isolated molecules, atoms numbered as in the SMILES, hydrogens last, from a machine-learned potential, ±0.1 kcal/mol)

## C=C([SiH3])CO/C=C\SC

conformer: shape | energy above the lowest (kcal/mol)
- 1: C1-C2-C4-O5 139°; C2-C4-O5-C6 -70°; C4-O5-C6-C7 156°; C6-C7-S8-C9 -152° | 0.00
- 2: C1-C2-C4-O5 7°; C2-C4-O5-C6 79°; C4-O5-C6-C7 -153°; C6-C7-S8-C9 162° | 0.23
- 3: C1-C2-C4-O5 -5°; C2-C4-O5-C6 -80°; C4-O5-C6-C7 157°; C6-C7-S8-C9 52° | 0.61
- 4: C1-C2-C4-O5 -1°; C2-C4-O5-C6 175°; C4-O5-C6-C7 163°; C6-C7-S8-C9 -172° | 1.17
- 5: C1-C2-C4-O5 -4°; C2-C4-O5-C6 174°; C4-O5-C6-C7 170°; C6-C7-S8-C9 -49° | 1.48

## C=C([SiH3])CO/C=C/[Si](C)(C)C

- 1: C1-C2-C4-O5 148°; C2-C4-O5-C6 -75°; C4-O5-C6-C7 1°; C6-C7-Si8-C9 125° | 0.00
- 2: C1-C2-C4-O5 0°; C2-C4-O5-C6 -179°; C4-O5-C6-C7 -1°; C6-C7-Si8-C9 -1° | 0.30
- 3: C1-C2-C4-O5 135°; C2-C4-O5-C6 -69°; C4-O5-C6-C7 179°; C6-C7-Si8-C9 122° | 1.42
- 4: C1-C2-C4-O5 0°; C2-C4-O5-C6 -180°; C4-O5-C6-C7 0°; C6-C7-Si8-C9 60° | 1.65
- 5: C1-C2-C4-O5 7°; C2-C4-O5-C6 81°; C4-O5-C6-C7 -7°; C6-C7-Si8-C9 65° | 1.88

## C=C([SiH3])CO/C=C\[Si](C)(C)C

- 1: C1-C2-C4-O5 -138°; C2-C4-O5-C6 72°; C4-O5-C6-C7 -178°; C6-C7-Si8-C9 61° | 0.00
- 2: C1-C2-C4-O5 1°; C2-C4-O5-C6 80°; C4-O5-C6-C7 -170°; C6-C7-Si8-C9 59° | 0.19
- 3: C1-C2-C4-O5 140°; C2-C4-O5-C6 172°; C4-O5-C6-C7 168°; C6-C7-Si8-C9 -173° | 0.49
- 4: C1-C2-C4-O5 137°; C2-C4-O5-C6 168°; C4-O5-C6-C7 158°; C6-C7-Si8-C9 67° | 0.58
- 5: C1-C2-C4-O5 -1°; C2-C4-O5-C6 179°; C4-O5-C6-C7 165°; C6-C7-Si8-C9 -176° | 0.92